Geometry (computed, gas phase, Å, at the energy minimum):

**CC(=O)O[C@H](CO)CCN, C6H13NO3**

Rotational constants (GHz): 2.294, 0.762, 0.643

23
C6H13NO3
C 1.94 -2.28 -1.87
C 1.66 -0.83 -1.59
O 2.32 0.09 -1.97
O 0.54 -0.71 -0.85
C 0.14 0.64 -0.50
C 0.95 1.06 0.73
O 0.47 2.26 1.29
C -1.36 0.60 -0.30
C -1.83 -0.15 0.94
N -1.80 0.72 2.12
H 2.86 -2.36 -2.44
H 2.02 -2.83 -0.94
H 1.11 -2.71 -2.44
H 0.39 1.30 -1.34
H 0.93 0.25 1.45
H 1.98 1.22 0.43
H -0.32 1.99 1.79
H -1.73 1.63 -0.25
H -1.79 0.15 -1.19
H -1.17 -1.00 1.12
H -2.83 -0.57 0.76
H -2.60 1.35 2.10
H -1.89 0.18 2.97

**O=C(Nc1ccccc1)Nc1cscc1C[C@H]1CC[C@H]2C[C@H]21, C18H20N2OS**

Rotational constants (GHz): 0.437, 0.138, 0.112

42
C18H20N2OS
O 0.07 -2.10 1.26
C -0.66 -1.31 0.69
N -1.96 -1.05 1.03
C -2.71 -1.63 2.06
C -2.26 -2.71 2.83
C -3.09 -3.22 3.83
C -4.35 -2.69 4.07
C -4.79 -1.62 3.30
C -3.98 -1.09 2.30
N -0.20 -0.59 -0.40
C -0.85 0.42 -1.12
C -2.07 0.28 -1.73
S -2.56 1.73 -2.50
C -1.11 2.52 -2.04
C -0.29 1.72 -1.30
C 1.05 2.14 -0.76
C 2.21 1.82 -1.71
C 3.57 2.29 -1.16
C 4.62 1.41 -1.84
C 3.91 0.09 -2.07
C 3.12 -0.47 -0.92
C 2.43 0.34 -1.99
H -2.42 -0.31 0.52
H -1.29 -3.12 2.65
H -2.74 -4.05 4.42
H -4.98 -3.10 4.84
H -5.77 -1.19 3.47
H -4.32 -0.26 1.71
H 0.80 -0.66 -0.51
H -2.68 -0.61 -1.79
H -0.95 3.55 -2.32
H 1.04 3.22 -0.57
H 1.22 1.65 0.20
H 2.02 2.31 -2.67
H 3.59 2.15 -0.08
H 3.73 3.36 -1.34
H 5.52 1.31 -1.25
H 4.90 1.83 -2.81
H 4.31 -0.61 -2.79
H 3.25 -0.04 0.07
H 2.95 -1.54 -0.92
H 1.74 -0.17 -2.66

**O=C(OCBr)c1cccc(Cc2ccccc2)c1, C15H13BrO2**

Rotational constants (GHz): 1.228, 0.098, 0.096

31
C15H13BrO2
O -0.88 -3.93 -0.25
C -1.51 -3.15 0.42
O -2.39 -3.55 1.38
C -2.55 -4.94 1.50
Br -3.88 -5.61 0.25
C -1.42 -1.68 0.33
C -2.20 -0.84 1.12
C -2.06 0.54 0.98
C -1.16 1.07 0.07
C -0.38 0.23 -0.73
C 0.60 0.82 -1.73
C 1.55 1.79 -1.09
C 1.47 3.16 -1.35
C 2.34 4.05 -0.73
C 3.30 3.59 0.16
C 3.39 2.23 0.42
C 2.52 1.34 -0.19
C -0.52 -1.14 -0.59
H -1.63 -5.47 1.29
H -2.94 -5.13 2.49
H -2.90 -1.25 1.83
H -2.66 1.20 1.59
H -1.05 2.14 -0.02
H 0.05 1.32 -2.52
H 1.15 0.00 -2.20
H 0.73 3.52 -2.05
H 2.26 5.11 -0.95
H 3.97 4.28 0.64
H 4.14 1.86 1.11
H 2.59 0.28 0.02
H 0.07 -1.82 -1.19

**CC(=C=O)N(C)C, C5H9NO**

Rotational constants (GHz): 3.361, 2.275, 1.610

16
C5H9NO
C -0.86 -1.90 0.14
C -0.44 -0.58 -0.43
C -0.41 -0.38 -1.74
O -0.47 -0.16 -2.89
N -0.06 0.47 0.46
C -0.23 1.80 -0.10
C 1.29 0.29 0.99
H -0.05 -2.36 0.70
H -1.70 -1.76 0.81
H -1.15 -2.59 -0.65
H 0.45 1.99 -0.94
H -0.01 2.54 0.67
H -1.25 1.93 -0.43
H 2.05 0.42 0.21
H 1.46 1.01 1.78
H 1.39 -0.71 1.40

**NS(=O)(=O)c1cc(/N=N/c2ccccc2)nc(/C=N/OCCO)n1, C13H14N6O4S**

Rotational constants (GHz): 0.365, 0.095, 0.077

38
C13H14N6O4S
N -0.27 1.85 3.70
S -0.43 2.57 2.26
O -1.75 3.09 2.12
O 0.73 3.38 2.05
C -0.32 1.20 1.12
C 0.54 1.25 0.04
C 0.49 0.13 -0.79
N 1.32 -0.03 -1.94
N 1.80 1.05 -2.33
C 2.65 0.95 -3.46
C 3.23 2.14 -3.88
C 4.08 2.15 -4.98
C 4.35 0.96 -5.65
C 3.77 -0.24 -5.22
C 2.92 -0.25 -4.13
N -0.30 -0.91 -0.55
C -1.08 -0.83 0.53
C -1.94 -2.00 0.78
N -2.71 -1.95 1.80
O -3.43 -3.10 1.99
C -4.26 -2.93 3.15
C -3.49 -2.52 4.38
O -3.18 -1.14 4.42
N -1.14 0.19 1.39
H 0.49 2.22 4.25
H -1.13 1.67 4.19
H 1.19 2.08 -0.14
H 3.00 3.05 -3.34
H 4.53 3.07 -5.31
H 5.01 0.96 -6.50
H 3.98 -1.15 -5.75
H 2.45 -1.16 -3.79
H -1.88 -2.85 0.12
H -5.04 -2.20 2.92
H -4.71 -3.91 3.29
H -2.59 -3.13 4.45
H -4.10 -2.72 5.25
H -2.80 -0.93 3.56